# Tautomeric equilibria, calculated (gas phase, 298.15 K, ±0.5 kcal/mol)

tautomer A            tautomer B            ΔH (A to B) (kcal/mol)  ΔG (A to B) (kcal/mol)
CC(=O)NCS(=O)(=O)NCS  CC(O)=NCS(=O)(=O)NCS  12.1                    12.9
CC(=O)NCS(=O)(=O)NCS  C=C(O)NCS(=O)(=O)NCS  27.0                    28.0